Bird cut from germanium, Ge19H24, heated, 1.5 ps at each temperature, computed

temperature (K)  bonds left from before heating  pieces  outcome
300              100%                            1       holds its shape
700              100%                            1       holds its shape
1100             100%                            1       holds its shape
1600             100%                            1       holds its shape
2200             100%                            1       holds its shape

* * *

Bracelet cut from silicon, H104Si75, heated, 1.5 ps at each temperature

temperature (K),bonds left from before heating,pieces,outcome
300,100%,1,holds its shape
700,100%,1,holds its shape
1100,100%,1,holds its shape
1600,100%,1,holds its shape
2200,100%,1,holds its shape

* * *

Castle cut from different solids and heated, 1.5 ps at each temperature

cut from: gallium nitride, silicon carbide, copper chloride, zinc oxide, germanium, zinc sulfide, silicon, calcium oxide, silver chloride
atoms: Ga14N14, C44H108Si38, Cu26Cl26, Zn11O11, Ge85H108, Zn23S23, H44Si32, Ca32O32, Ag31Cl31
300 K: loses its shape without heat, holds its shape, loses its shape without heat, loses its shape without heat, holds its shape, loses its shape without heat, holds its shape, loses its shape without heat, loses its shape without heat
700 K: loses its shape without heat, holds its shape, loses its shape without heat, loses its shape without heat, holds its shape, loses its shape without heat, holds its shape, loses its shape without heat, loses its shape without heat
1100 K: loses its shape without heat, holds its shape, loses its shape without heat, loses its shape without heat, holds its shape, loses its shape without heat, holds its shape, loses its shape without heat, loses its shape without heat
1600 K: loses its shape without heat, holds its shape, loses its shape without heat, loses its shape without heat, bends but holds, loses its shape without heat, bends but holds, loses its shape without heat, loses its shape without heat
2200 K: loses its shape without heat, holds its shape, loses its shape without heat, loses its shape without heat, holds its shape, loses its shape without heat, bends but holds, loses its shape without heat, loses its shape without heat

* * *

Dog cut from copper, Cu66

Root-mean-square spreads of the atoms along three axes (Å): as cut 6.2 × 3.0 × 1.7, relaxed 4.0 × 2.3 × 1.7

Energy released: 25.3 eV, error not measured